## Bond lengths and angles of Fc1cccnc1[SiH3] (calculated, gas phase, atoms numbered as in the SMILES, hydrogens last)

bond: length (Å)
F1-C2: 1.344
C2:C3: 1.380
C3:C4: 1.387
C4:C5: 1.391
C5:N6: 1.334
N6:C7: 1.348
C7-Si8: 1.881
C7:C2: 1.389

angle: value (degrees)
F1-C2-C3: 119.2
F1-C2-C7: 118.3
C3-C2-C7: 122.5
C2-C3-C4: 116.6
C3-C4-C5: 118.9
C4-C5-N6: 123.7
C5-N6-C7: 118.4
N6-C7-Si8: 118.2
N6-C7-C2: 119.9
Si8-C7-C2: 121.9